Enthalpies of isomers (computed, gas phase, 298.15 K, ±0.3 kcal/mol):

C7H6F2:

isomer         ΔH relative to the lowest isomer listed (kcal/mol)
Cc1ccc(F)cc1F  0.0
Cc1cccc(F)c1F  3.4
FCc1cccc(F)c1  4.3
FCc1ccc(F)cc1  4.6

C16H18N2O3S:

isomer                                          ΔH relative to the lowest isomer listed (kcal/mol)
O=S(=O)(N[C@@H]1CCCO1)[C@@H]1Cc2ncc3ccccc3c2C1  0.0
O=S(=O)(N[C@@H]1CCCO1)[C@H]1Cc2ncc3ccccc3c2C1   0.7

C8H8O2S:

isomer               ΔH relative to the lowest isomer listed (kcal/mol)
CC(=O)O/C=C\c1cccs1  0.0
CC(=O)O/C=C/c1cccs1  1.4

C10H16O3:

isomer                    ΔH relative to the lowest isomer listed (kcal/mol)
COC(=O)CC(=O)/C=C/CC(C)C  0.0
COC(=O)CC(=O)/C=C\CC(C)C  3.0